## Calculated proton affinities (gas phase, 298.15 K, machine-learned potential, ±2 kJ/mol)

### CCc1csc(-c2ccccc2)n1

| ion formed | atom | proton affinity (kJ/mol) |
| --- | --- | --- |
| CCc1csc(-c2ccccc2)[nH+]1 | N | 949.7 |

### NC1CC(=O)N(F)C1

| ion formed | atom | proton affinity (kJ/mol) |
| --- | --- | --- |
| NC1CC(=[OH+])N(F)C1 | O | 866.4 |
| [NH3+]C1CC(=O)N(F)C1 | N | 863.8 |

### C=CCCC(O)=CC(=O)OC

| ion formed | atom | proton affinity (kJ/mol) |
| --- | --- | --- |
| C=CCCC(O)=CC(=[OH+])OC | O | 885.5 |
| C=CCCC(O)=CC(=O)[OH+]C | O | 794.2 |